# Conformers of ClC[C@@H]1C=C[C@@H](C2CCC2)C=C1, computed (isolated molecules, atoms numbered as in the SMILES, hydrogens last, ±0.1 kcal/mol)

conformer: shape | relative energy (kcal/mol)
1: Cl1-C2-C3-C4 -65°; C5-C6-C7-C8 -66° | 0.00
2: Cl1-C2-C3-C4 63°; C5-C6-C7-C8 -170° | 0.69
3: Cl1-C2-C3-C4 -172°; C5-C6-C7-C8 70° | 0.76
4: Cl1-C2-C3-C4 -172°; C5-C6-C7-C8 56° | 0.79
5: Cl1-C2-C3-C4 -65°; C5-C6-C7-C8 51° | 1.27